Geometry, computed (isolated molecules, Å, at the energy minimum):

CN(C)c1cocc1C1CC1, C9H13NO

Rotational constants (GHz): 1.584, 0.957, 0.642

24
CN(C)c1cocc1C1CC1
C -1.89 -0.61 1.14
H 2.09 0.31 -2.55
C 0.25 0.90 -1.44
N 0.45 0.10 1.59
H 1.80 -0.43 0.08
C -2.07 -0.05 -0.95
H -2.62 0.06 -1.87
C 0.20 -0.15 2.99
H 1.09 0.12 3.56
H -0.63 0.46 3.33
H 0.39 1.98 -3.37
C 0.03 1.07 -2.92
H -0.88 0.68 -3.35
C -0.68 -0.11 0.78
C 1.63 -0.63 1.13
H 0.80 -0.97 -2.50
H -0.03 -1.20 3.20
H 2.50 -0.29 1.70
O -2.75 -0.58 0.09
C -0.79 0.26 -0.61
H 0.79 1.69 -0.94
H -2.29 -0.98 2.07
H 1.52 -1.71 1.27
C 1.05 0.08 -2.43

CN(C)c1cocc1S, C6H9NOS

Rotational constants (GHz): 1.749, 1.334, 0.812

18
CN(C)c1cocc1S
C -0.49 0.14 -0.01
H 1.77 -0.59 -1.42
H -3.62 -0.87 -0.25
C -1.20 1.16 -0.56
H 2.50 1.34 0.70
C -2.64 -0.44 -0.23
C 1.64 -0.88 -0.37
H -0.52 -2.09 1.98
O -2.51 0.82 -0.71
H 1.15 -1.84 -0.32
H -0.94 2.16 -0.87
S -1.18 -2.51 0.89
C -1.45 -0.92 0.22
C 1.49 1.42 0.30
H 0.93 2.13 0.91
H 2.63 -0.96 0.10
H 1.55 1.81 -0.73
N 0.86 0.12 0.36

COC(=O)c1cocc1C(=O)OC, C8H8O5

Rotational constants (GHz): 1.064, 0.666, 0.426

21
COC(=O)c1cocc1C(=O)OC
O 0.15 -1.39 -2.86
C 2.05 0.15 -0.17
H -3.16 0.80 1.70
H 1.92 2.33 2.17
C 2.50 1.68 1.52
H 3.02 0.92 2.10
C 1.01 -0.47 -1.02
H 3.22 2.25 0.94
H -4.41 0.01 0.71
C 1.28 -0.96 -2.25
O -2.54 -0.23 0.01
C -3.42 -0.08 1.13
H 2.19 -1.04 -2.81
H -3.35 -0.96 1.77
C -1.24 -0.37 0.35
C -0.87 -1.17 -2.00
C -0.42 -0.61 -0.85
O 1.54 1.07 0.65
H -1.85 -1.48 -2.31
O -0.84 -0.34 1.48
O 3.22 -0.12 -0.25